**Computed isomers of C17H23NS2 (isolated molecules, 298.15 K, machine-learned potential, ±4 kJ/mol)**

| isomer | enthalpy above the lowest of these (kJ/mol) |
| --- | --- |
| CS[C@]1(NCC#Cc2cccc(C)c2)C[C@@H](C)C[C@H]1S | 205.6 |
| c1ccc(CC[C@H]2C[C@H]3CC[C@]34SCCC[C@H]4S2)nc1 | 84.1 |
| CC(C)(CCCc1ccccc1)CCSc1ccns1 | 62.8 |
| c1cc2c(c(N[C@]34CSC[C@H]3CCCS4)c1)CCCC2 | 0.0 |